Distorted molecules, computed forces (kcal/mol/Å, ±0.2) and positions (Å). Atoms in the order of the SMILES, hydrogens last

## C[Si](C)(C)COC(=O)/C=C\C(F)F

Energy above the relaxed shape: 9.1 kcal/mol

atom Fx Fy Fz x y z
C1 -44.9 -29.1 -3.6 -0.136 -3.278 1.486
Si2 13.7 17.9 7.2 -0.431 -1.933 0.250
C3 -20.6 -13.6 26.7 -1.614 -0.652 0.909
C4 -44.2 5.5 12.6 -1.000 -2.568 -1.377
C5 6.0 -30.7 2.7 1.268 -1.100 -0.013
O6 -7.2 34.8 -17.2 1.197 0.024 -0.859
C7 4.3 -17.5 -18.6 0.993 1.233 -0.270
O8 -2.9 8.0 7.9 0.968 1.371 0.922
C9 1.9 22.3 26.9 0.845 2.283 -1.331
C10 -0.9 -36.1 -56.0 0.637 3.599 -1.052
C11 26.7 -40.8 57.2 0.424 4.249 0.227
F12 -27.1 16.8 -4.4 -0.760 4.836 0.285
F13 8.5 18.2 -0.5 1.377 5.193 0.374
H14 24.7 18.3 -3.5 -1.117 -3.838 1.669
H15 10.4 -2.7 -4.1 0.521 -4.054 1.126
H16 6.2 7.5 12.4 0.204 -2.943 2.443
H17 0.2 6.3 -6.1 -1.784 0.169 0.230
H18 -1.1 -6.0 -15.8 -1.299 -0.233 1.890
H19 19.7 9.8 -5.3 -2.615 -1.139 1.092
H20 8.8 10.9 0.3 -1.988 -3.070 -1.306
H21 -4.1 12.4 -5.3 -1.054 -1.805 -2.132
H22 35.2 -35.5 -15.5 -0.370 -3.295 -1.759
H23 -9.3 5.9 4.5 1.976 -1.792 -0.508
H24 2.6 3.8 9.1 1.715 -0.830 0.932
H25 -1.7 1.4 1.2 0.986 1.948 -2.349
H26 0.7 -1.9 5.6 0.574 4.270 -1.912
H27 -5.5 14.3 -18.4 0.530 3.549 1.095

## C=C(C)COCS

Energy above the relaxed shape: 19.6 kcal/mol

atom Fx Fy Fz x y z
C1 23.6 40.3 100.8 -0.374 0.528 1.805
C2 -4.2 16.0 -38.8 -0.382 0.758 0.540
C3 37.8 106.5 -32.9 0.117 1.992 -0.019
C4 18.2 -46.1 10.9 -1.024 -0.161 -0.400
O5 0.8 -9.9 23.7 -0.114 -0.602 -1.432
C6 -7.7 38.5 39.3 0.974 -1.349 -0.895
S7 -10.6 -25.0 -19.8 0.566 -2.906 -0.133
H8 -5.2 -17.4 7.7 -0.809 -0.336 2.237
H9 -17.9 -39.7 -33.8 0.041 1.333 2.548
H10 -26.4 -3.8 20.6 0.920 1.868 -0.822
H11 33.2 -33.5 23.1 -0.716 2.648 -0.547
H12 -28.5 -40.6 -28.5 0.636 2.743 0.743
H13 -29.0 14.2 -18.0 -1.793 0.322 -0.920
H14 4.8 8.1 -21.5 -1.426 -1.007 0.215
H15 -18.4 -13.7 -32.4 1.518 -0.792 -0.040
H16 24.2 -4.9 -23.2 1.614 -1.495 -1.708
H17 5.0 11.0 22.8 0.240 -3.559 -1.311